Calculated enthalpies of isomers (gas phase, 298.15 K, ±1.1 kJ/mol)

C6H12N2O:

isomer: ΔH relative to the lowest isomer listed (kJ/mol)
- CCC/N=C/CC(N)=O: 0.0
- CCC/N=C\CC(N)=O: 23.4

C11H17N3O3S:

- CN([C@@H]1C[C@@H]1C=O)[C@@]1(NO)CSC[C@@H]1COC#N: 9.2
- CN([C@@H]1C[C@@H]1C=O)[C@]1(NO)CSC[C@H]1COC#N: 8.9
- CN([C@@H]1C[C@H]1C=O)[C@@]1(NO)CSC[C@@H]1COC#N: 0.0
- CN([C@@H]1C[C@@H]1C=O)[C@]1(NO)CSC[C@@H]1COC#N: 3.2

C12H11NO3:

- C=C/C=C(/C(=O)OC(C)=O)c1ccncc1: 0.0
- C=C/C=C(\C(=O)OC(C)=O)c1ccncc1: 4.6